Calculated enthalpies of isomers (isolated molecules, 298.15 K)

**C8H10O3 (±0.5 kcal/mol)**

isomer,ΔH relative to the lowest isomer listed (kcal/mol)
CC1(c2ccco2)OCCO1,0.0
C=C[C@H]1C(=O)OC[C@@H]1[C@H]1CO1,10.0
COC[C@H]1O[C@@H]1c1ccco1,29.9

**C12H13FN2 (±0.2 kcal/mol)**

isomer,ΔH relative to the lowest isomer listed (kcal/mol)
CN(/C=C/CC#N)Cc1ccc(F)cc1,0.0
CN(/C=C\CC#N)Cc1ccc(F)cc1,4.5

**C16H23BN2O4S (±0.3 kcal/mol)**

isomer,ΔH relative to the lowest isomer listed (kcal/mol)
O=C[C@]1(S)CCC[C@H]1/C=C\O[C@H]1Cc2nc[nH]c2C[C@H](B(O)O)C1,0.0
O=C[C@]1(S)CCC[C@@H]1/C=C/O[C@H]1Cc2nc[nH]c2C[C@@H](B(O)O)C1,0.5
O=C[C@]1(S)CCC[C@H]1/C=C/O[C@H]1Cc2nc[nH]c2C[C@@H](B(O)O)C1,0.8
O=C[C@]1(S)CCC[C@H]1/C=C/O[C@H]1Cc2nc[nH]c2C[C@H](B(O)O)C1,2.7

**C11H10FNS (±0.6 kcal/mol)**

isomer,ΔH relative to the lowest isomer listed (kcal/mol)
Nc1ccc(-c2ccc(CF)s2)cc1,0.0
CSc1ccc(-c2ccc(F)cc2)[nH]1,2.4
NCc1ccc(-c2ccc(F)cc2)s1,3.8
F[C@H](Cc1cccs1)c1ccncc1,6.7

**C11H8F5NO (±0.3 kcal/mol)**

isomer,ΔH relative to the lowest isomer listed (kcal/mol)
O=C1N[C@H](c2ccc(C(F)(F)F)cc2)[C@H]1C(F)F,0.0
O=C1N[C@H](c2ccc(C(F)(F)F)cc2)[C@@H]1C(F)F,2.3

**C9H16O (±0.5 kcal/mol)**

isomer,ΔH relative to the lowest isomer listed (kcal/mol)
CC[C@H]1C[C@@H](C)CCC1=O,0.0
CC(C)[C@H]1CCCCC1=O,1.8
CC[C@H]1CCC=C[C@@H]1CO,18.4
O[C@H]1CCCC[C@@H]2CC[C@@H]21,24.6
C=C(C)C[C@H](O)C1CCC1,37.4
COCC1=C[C@H](C(C)C)C1,52.8

**C11H18FN3O (±0.3 kcal/mol)**

isomer,ΔH relative to the lowest isomer listed (kcal/mol)
N[C@]1(CCCc2cnoc2)CC[C@H](F)CN1,0.0
N[C@]1(CCCc2cnoc2)CC[C@@H](F)CN1,0.7

**C9H14N6 (±0.2 kcal/mol)**

isomer,ΔH relative to the lowest isomer listed (kcal/mol)
N[C@H]1CCC[C@@H](/N=N/c2cncnn2)C1,0.0
N[C@H]1CCC[C@H](/N=N/c2cncnn2)C1,0.4